Calculated geometry (isolated molecules, Å, at the energy minimum):

18
C5H7NO3S2
C -2.117 1.021 -1.877
H 2.309 -1.820 0.132
O 2.307 -0.072 2.303
C 0.482 0.448 0.583
C -0.926 1.092 -0.964
H -2.907 1.656 -1.463
C 1.015 1.679 0.367
N -0.614 0.111 -0.169
H 1.887 -2.826 1.550
C 1.528 -2.086 0.839
O 0.042 -1.026 2.677
O -2.558 -0.301 -2.029
H -1.859 1.411 -2.861
H 0.634 -2.439 0.335
S 0.098 2.478 -0.836
S 1.108 -0.667 1.795
H 1.872 2.118 0.848
H -2.301 -0.779 -1.232
SMILES: CS(=O)(=O)c1csc(CO)n1